Electron affinities of radicals (computed, gas phase, 298.15 K, ±0.5 kcal/mol):

radical	anion	electron affinity (kcal/mol)
[O]C1COC2CNCCC2C1	[O-]C1COC2CNCCC2C1	50.7
OC1COC2C[N]CCC2C1	OC1COC2C[N-]CCC2C1	25.5
[O]C(=O)c1cccc(OCC(F)(F)F)c1	O=C([O-])c1cccc(OCC(F)(F)F)c1	89.3